Calculated conformers of C=C[C@H](C#N)CC(F)(F)F (gas phase, atoms numbered as in the SMILES, hydrogens last, from a machine-learned potential, ±0.1 kcal/mol)

conformer	shape	energy above the lowest (kcal/mol)
1	C1-C2-C3-C4 5°; C2-C3-C6-C7 -71°; C3-C6-C7-F8 -54°	0.00
2	C1-C2-C3-C4 5°; C2-C3-C6-C7 -164°; C3-C6-C7-F8 59°	0.05
3	C1-C2-C3-C4 -124°; C2-C3-C6-C7 -167°; C3-C6-C7-F8 58°	0.90
4	C1-C2-C3-C4 1°; C2-C3-C6-C7 55°; C3-C6-C7-F8 -70°	1.42
5	C1-C2-C3-C4 -122°; C2-C3-C6-C7 54°; C3-C6-C7-F8 171°	2.12